Conformers (calculated, gas phase, atoms numbered as in the SMILES, hydrogens last, ±0.4 kJ/mol)

Cc1ccc(C[C@@H](Br)CO)cc1:

conformer,shape,relative energy (kJ/mol)
1,C4-C5-C6-C7 -84°; C5-C6-C7-Br8 175°; C6-C7-C9-O10 -56°; C7-C9-O10-H23 -62°,0.0
2,C4-C5-C6-C7 105°; C5-C6-C7-Br8 174°; C6-C7-C9-O10 177°; C7-C9-O10-H23 59°,2.9
3,C4-C5-C6-C7 -103°; C5-C6-C7-Br8 66°; C6-C7-C9-O10 177°; C7-C9-O10-H23 58°,4.4
4,C4-C5-C6-C7 89°; C5-C6-C7-Br8 -70°; C6-C7-C9-O10 172°; C7-C9-O10-H23 61°,6.8
5,C4-C5-C6-C7 103°; C5-C6-C7-Br8 180°; C6-C7-C9-O10 80°; C7-C9-O10-H23 -67°,7.7

Cc1ccc(C[C@@H](CO)C2CC2)cc1:

conformer,shape,relative energy (kJ/mol)
1,C4-C5-C6-C7 -96°; C5-C6-C7-C8 63°; C6-C7-C8-O9 61°; C7-C8-O9-H25 70°; C6-C7-C10-C11 157°,0.0
2,C4-C5-C6-C7 72°; C5-C6-C7-C8 59°; C6-C7-C8-O9 -78°; C7-C8-O9-H25 62°; C6-C7-C10-C11 81°,0.8
3,C4-C5-C6-C7 -79°; C5-C6-C7-C8 171°; C6-C7-C8-O9 -60°; C7-C8-O9-H25 -69°; C6-C7-C10-C11 86°,2.2
4,C4-C5-C6-C7 98°; C5-C6-C7-C8 -60°; C6-C7-C8-O9 78°; C7-C8-O9-H25 -63°; C6-C7-C10-C11 76°,2.6
5,C4-C5-C6-C7 -77°; C5-C6-C7-C8 171°; C6-C7-C8-O9 61°; C7-C8-O9-H25 177°; C6-C7-C10-C11 85°,3.1